Enthalpies of homolysis (computed, isolated molecules, 298.15 K, ±0.5 kcal/mol)

CCc1nc2ccc(N(C)C)cc2[nH]1:

| bond | radicals formed | enthalpy of homolysis (kcal/mol) |
| --- | --- | --- |
| C-C | [CH3] + [CH2]c1nc2ccc(N(C)C)cc2[nH]1 | 76.7 |
| C-C | [CH2]C + CN(C)c1ccc2n[c][nH]c2c1 | 108.2 |
| C-N | CCc1nc2cc[c]cc2[nH]1 + C[N]C | 93.3 |
| C-N | CCc1nc2ccc([N]C)cc2[nH]1 + [CH3] | 67.1 |
| C-H | [CH2]Cc1nc2ccc(N(C)C)cc2[nH]1 + [H] | 101.2 |
| C-H | C[CH]c1nc2ccc(N(C)C)cc2[nH]1 + [H] | 85.9 |
| C-H | CCc1nc2[c]cc(N(C)C)cc2[nH]1 + [H] | 113.9 |
| C-H | CCc1nc2c[c]c(N(C)C)cc2[nH]1 + [H] | 111.2 |
| C-H | [CH2]N(C)c1ccc2nc(CC)[nH]c2c1 + [H] | 89.9 |
| C-H | CCc1nc2ccc(N(C)C)[c]c2[nH]1 + [H] | 112.2 |
| N-H | CCC1=Nc2ccc(N(C)C)cc2[N]1 + [H] | 88.4 |

COC(O)(CS)OC(F)(F)F:

| bond | radicals formed | enthalpy of homolysis (kcal/mol) |
| --- | --- | --- |
| C-O | [CH3] + [O]C(O)(CS)OC(F)(F)F | 88.7 |
| C-O | C[O] + O[C](CS)OC(F)(F)F | 93.2 |
| C-O | CO[C](CS)OC(F)(F)F + [OH] | 102.3 |
| C-C | CO[C](O)OC(F)(F)F + [CH2]S | 85.1 |
| C-S | [CH2]C(O)(OC)OC(F)(F)F + [SH] | 78.1 |
| C-O | CO[C](O)CS + [O]C(F)(F)F | 100.8 |
| C-O | COC([O])(O)CS + F[C](F)F | 104.3 |
| C-F | COC(O)(CS)O[C](F)F + [F] | 126.1 |
| C-H | [CH2]OC(O)(CS)OC(F)(F)F + [H] | 100.1 |
| O-H | COC([O])(CS)OC(F)(F)F + [H] | 112.6 |
| C-H | COC(O)([CH]S)OC(F)(F)F + [H] | 96.9 |
| S-H | COC(O)(C[S])OC(F)(F)F + [H] | 88.0 |

C=CCCCCC(C)=O:

| bond | radicals formed | enthalpy of homolysis (kcal/mol) |
| --- | --- | --- |
| C-C | [CH]=C + [CH2]CCCC(C)=O | 100.2 |
| C-C | [CH2]C=C + [CH2]CCC(C)=O | 74.7 |
| C-C | [CH2]CC=C + [CH2]CC(C)=O | 89.4 |
| C-C | [CH2]CCC=C + [CH2]C(C)=O | 84.1 |
| C-C | [CH2]CCCC=C + C[C]=O | 83.9 |
| C-C | C=CCCCC[C]=O + [CH3] | 84.5 |
| C-H | [CH]=CCCCCC(C)=O + [H] | 111.1 |
| C-H | C=[C]CCCCC(C)=O + [H] | 107.9 |
| C-H | C=C[CH]CCCC(C)=O + [H] | 85.2 |
| C-H | C=CC[CH]CCC(C)=O + [H] | 99.3 |
| C-H | C=CCC[CH]CC(C)=O + [H] | 98.8 |
| C-H | C=CCCC[CH]C(C)=O + [H] | 91.9 |
| C-H | [CH2]C(=O)CCCCC=C + [H] | 96.9 |